Bond strengths, calculated (gas phase, 298.15 K, some bonds left out, machine-learned potential, ±0.02 eV)

O=C(O)C(CF)NCCO

bond  radicals formed                              bond dissociation enthalpy (eV)
C-C   O=C(O)[CH]NCCO + [CH2]F                      3.133
C-N   O=C(O)[CH]CF + [NH]CCO                       3.366
C-H   O=C(O)[C](CF)NCCO + hydrogen atom, [H]       3.457
C-C   [CH2]NC(CF)C(=O)O + [CH2]O                   3.528
C-C   O=[C]O + OCCN[CH]CF                          3.568
C-N   [NH]C(CF)C(=O)O + [CH2]CO                    3.693
C-H   O=C(O)C(CF)N[CH]CO + hydrogen atom, [H]      4.084
C-H   O=C(O)C(CF)NC[CH]O + hydrogen atom, [H]      4.108
C-O   [CH2]CNC(CF)C(=O)O + hydroxyl radical, [OH]  4.131
N-H   O=C(O)C(CF)[N]CCO + hydrogen atom, [H]       4.218
C-H   O=C(O)C([CH]F)NCCO + hydrogen atom, [H]      4.397
O-H   [O]CCNC(CF)C(=O)O + hydrogen atom, [H]       4.570
C-O   O=[C]C(CF)NCCO + hydroxyl radical, [OH]      4.754
C-F   [CH2]C(NCCO)C(=O)O + fluorine atom, [F]      4.848

O=C(O)C(CF)N[N+](=O)[O-]

bond  radicals formed                                   bond dissociation enthalpy (eV)
N-N   [NH]C(CF)C(=O)O + O=[N+][O-]                      2.147
C-C   O=C(O)[CH]N[N+](=O)[O-] + [CH2]F                  3.342
C-N   O=C(O)[CH]CF + [NH][N+](=O)[O-]                   3.658
C-C   O=[C]O + O=[N+]([O-])N[CH]CF                      3.679
C-H   O=C(O)[C](CF)N[N+](=O)[O-] + hydrogen atom, [H]   3.892
C-H   O=C(O)C([CH]F)N[N+](=O)[O-] + hydrogen atom, [H]  4.432
N-H   O=C(O)C(CF)[N][N+](=O)[O-] + hydrogen atom, [H]   4.595
C-O   O=[C]C(CF)N[N+](=O)[O-] + hydroxyl radical, [OH]  4.782
O-H   [O]C(=O)C(CF)N[N+](=O)[O-] + hydrogen atom, [H]   4.874
C-F   [CH2]C(N[N+](=O)[O-])C(=O)O + fluorine atom, [F]  4.875

O=C(O)C(Cc1ccccc1)NCl

bond  radicals formed                                 bond dissociation enthalpy (eV)
Cl-N  [NH]C(Cc1ccccc1)C(=O)O + chlorine atom, [Cl]    2.557
C-C   O=C(O)[CH]NCl + benzyl radical, [CH2]c1ccccc1   2.740
C-N   O=C(O)[CH]Cc1ccccc1 + [NH]Cl                    3.028
C-H   O=C(O)[C](Cc1ccccc1)NCl + hydrogen atom, [H]    3.579
C-H   O=C(O)C([CH]c1ccccc1)NCl + hydrogen atom, [H]   3.910
N-H   O=C(O)C(Cc1ccccc1)[N]Cl + hydrogen atom, [H]    3.911
C-C   [CH2]C(NCl)C(=O)O + phenyl radical, [c]1ccccc1  4.504
C-O   O=[C]C(Cc1ccccc1)NCl + hydroxyl radical, [OH]   4.731
C-H   O=C(O)C(Cc1[c]cccc1)NCl + hydrogen atom, [H]    4.868
C-H   O=C(O)C(Cc1c[c]ccc1)NCl + hydrogen atom, [H]    4.873
C-H   O=C(O)C(Cc1cc[c]cc1)NCl + hydrogen atom, [H]    4.891